**Electron affinities of radicals (computed, gas phase, 298.15 K, ±2 kJ/mol)**

radical: anion; electron affinity (kJ/mol)
- [CH2]C(=O)Nc1c[nH]c(N)n1: [CH2-]C(=O)Nc1c[nH]c(N)n1; 151.9
- CC(=O)Nc1c[nH]c([NH])n1: CC(=O)Nc1c[nH]c([NH-])n1; 160.7
- CC(=O)NC1=C[N]C(N)=N1: CC(=O)Nc1c[n-]c(N)n1; 194.9
- C=C[CH]S(=O)(=O)NCC=C: C=C[CH-]S(=O)(=O)NCC=C; 197.5
- [S]CCCCC1CC1: [S-]CCCCC1CC1; 198.1
- CC(=O)[N]c1c[nH]c(N)n1: CC(=O)[N-]c1c[nH]c(N)n1; 209.1
- [CH2]C(=O)Oc1cc(C2CC2)no1: [CH2-]C(=O)Oc1cc(C2CC2)no1; 250.2
- C=CC[N]S(=O)(=O)CC=C: C=CC[N-]S(=O)(=O)CC=C; 298.1